**Conformers of O=C/C(=N\O)c1cc(CCO)ncn1 (computed, isolated molecules, atoms numbered as in the SMILES, hydrogens last, from a machine-learned potential, ±0.4 kJ/mol)**

conformer: shape, energy above the lowest (kJ/mol)
1: O1-C2-C3-N4 1°; C3-N4-O5-H16 0°; C2-C3-C6-C7 -175°; C7-C8-C9-C10 -145°; C8-C9-C10-O11 -71°; hydrogen bond O5-H···O1 1.67 Å; hydrogen bond O11-H···N12 2.07 Å, 0.0
2: O1-C2-C3-N4 0°; C3-N4-O5-H16 0°; C2-C3-C6-C7 -180°; C7-C8-C9-C10 136°; C8-C9-C10-O11 72°; hydrogen bond O5-H···O1 1.67 Å; hydrogen bond O11-H···N12 2.06 Å, 0.1
3: O1-C2-C3-N4 143°; C3-N4-O5-H16 177°; C2-C3-C6-C7 145°; C7-C8-C9-C10 -145°; C8-C9-C10-O11 -71°; hydrogen bond O11-H···N12 2.06 Å, 18.5
4: O1-C2-C3-N4 180°; C3-N4-O5-H16 180°; C2-C3-C6-C7 -39°; C7-C8-C9-C10 147°; C8-C9-C10-O11 71°; hydrogen bond O11-H···N12 2.06 Å, 21.1
5: O1-C2-C3-N4 138°; C3-N4-O5-H16 177°; C2-C3-C6-C7 148°; C7-C8-C9-C10 111°; C8-C9-C10-O11 -66°, 26.7